Enthalpies of isomers, calculated (isolated molecules, 298.15 K, ±0.4 kcal/mol):

**C13H16ClN**

isomer: relative enthalpy (kcal/mol)
CN(/C=C\c1ccc(Cl)cc1)CC1CC1: 4.7
CN(/C=C/c1ccc(Cl)cc1)CC1CC1: 0.0

**C10H9Cl**

ClC#CCCc1ccccc1: 13.1
ClC=C=CCc1ccccc1: 7.9
C=C=CCc1ccc(Cl)cc1: 4.7
ClCC=C=Cc1ccccc1: 2.1
CC=C=Cc1ccc(Cl)cc1: 0.0